# Computed geometry and vibrations of O=C1O[C@H](F)C[C@H]1C(F)(F)F, C5H4F4O2 (isolated molecules, Å, at the energy minimum)

Harmonic vibrations (cm^-1): 61, 75, 118, 147, 204, 315, 345, 432, 481, 497, 526, 575, 599, 691, 730, 810, 830, 910, 931, 987, 1052, 1101, 1134, 1147, 1189, 1216, 1236, 1296, 1308, 1334, 1392, 1403, 1417, 1493, 1888, 3089, 3100, 3155, 3168
Zero-point energy: 60.6 kcal/mol
Entropy at 298.15 K (vibrations below 60 cm^-1 counted as 60): 401.3 J/(mol K)
Rotational constants (GHz): 1.929, 0.835, 0.690

15
O=C1O[C@H](F)C[C@H]1C(F)(F)F C5H4F4O2
H -0.2432 0.1095 -1.9774
C 0.1560 -0.5887 0.0738
F -2.4989 0.2503 -0.9182
C -1.4685 1.0270 -0.4485
H -0.3000 -1.5446 -0.1834
H 0.6023 1.2678 -0.9309
F 1.8547 -1.8235 1.1393
O -1.4309 0.9088 0.9463
C -0.1507 0.4819 -0.9632
H -1.6919 2.0587 -0.6970
C -0.5374 -0.0588 1.3262
C 1.6295 -0.8301 0.2899
O -0.3785 -0.3740 2.4587
F 2.2161 -1.1467 -0.8724
F 2.2413 0.2625 0.7568